Conformers, calculated (isolated molecules, atoms numbered as in the SMILES, hydrogens last, from a machine-learned potential, ±0.004 eV)

N[C@@]12CCCC[C@@H]1OCC[C@H]2Cl

| conformer | shape | energy above the lowest (eV) |
| --- | --- | --- |
| 1 | H13-N1-C2-C3 174°; N1 on C2 axial; C11 on C2 equatorial; O8 on C7 axial; N1 on C2 equatorial; C3 on C2 axial; C6 on C7 equatorial; Cl12 on C11 axial | 0.000 |
| 2 | H13-N1-C2-C3 177° | 0.237 |
| 3 | H13-N1-C2-C3 63° | 0.320 |

N[C@@]12CCCC[C@H]1OCC[C@@H]2Cl

| conformer | shape | energy above the lowest (eV) |
| --- | --- | --- |
| 1 | H13-N1-C2-C3 -34°; N1 on C2 axial; C11 on C2 equatorial; O8 on C7 equatorial; N1 on C2 axial; C3 on C2 equatorial; C6 on C7 equatorial; Cl12 on C11 axial | 0.000 |
| 2 | H13-N1-C2-C3 -37° | 0.259 |

N[C@@]12CCCC[C@H]1OCC[C@H]2Cl

| conformer | shape | energy above the lowest (eV) |
| --- | --- | --- |
| 1 | H13-N1-C2-C3 76°; N1 on C2 axial; C11 on C2 equatorial; O8 on C7 equatorial; N1 on C2 axial; C3 on C2 equatorial; C6 on C7 equatorial; Cl12 on C11 equatorial | 0.000 |
| 2 | H13-N1-C2-C3 -59°; N1 on C2 axial; C11 on C2 equatorial; O8 on C7 equatorial; N1 on C2 axial; C3 on C2 equatorial; C6 on C7 equatorial; Cl12 on C11 equatorial | 0.119 |
| 3 | H13-N1-C2-C3 -171° | 0.251 |

N[C@@]12CCCO[C@@H]1[C@@]2(F)OC(F)(F)F

| conformer | shape | energy above the lowest (eV) |
| --- | --- | --- |
| 1 | H15-N1-C2-C3 -176°; C7-C8-O10-C11 -63°; C8-O10-C11-F12 80° | 0.000 |
| 2 | H15-N1-C2-C3 -164°; C7-C8-O10-C11 157°; C8-O10-C11-F12 -156° | 0.032 |
| 3 | H15-N1-C2-C3 73°; C7-C8-O10-C11 -82°; C8-O10-C11-F12 -75° | 0.041 |
| 4 | H15-N1-C2-C3 -52°; C7-C8-O10-C11 -59°; C8-O10-C11-F12 79° | 0.074 |
| 5 | H15-N1-C2-C3 -64°; C7-C8-O10-C11 162°; C8-O10-C11-F12 -36° | 0.126 |

N[C@@]12CCCO[C@@H]1[C@]2(F)OC(F)(F)F

| conformer | shape | energy above the lowest (eV) |
| --- | --- | --- |
| 1 | H15-N1-C2-C3 162°; C7-C8-O10-C11 82°; C8-O10-C11-F12 -152° | 0.000 |
| 2 | H15-N1-C2-C3 163°; C7-C8-O10-C11 -159°; C8-O10-C11-F12 157° | 0.030 |
| 3 | H15-N1-C2-C3 -170°; C7-C8-O10-C11 78°; C8-O10-C11-F12 -35° | 0.075 |
| 4 | H15-N1-C2-C3 -177°; C7-C8-O10-C11 82°; C8-O10-C11-F12 -155° | 0.080 |
| 5 | H15-N1-C2-C3 64°; C7-C8-O10-C11 84°; C8-O10-C11-F12 -34° | 0.124 |

N[C@@]12CCCO[C@H]1[C@]2(F)OC(F)(F)F

| conformer | shape | energy above the lowest (eV) |
| --- | --- | --- |
| 1 | H15-N1-C2-C3 -141°; C7-C8-O10-C11 -130°; C8-O10-C11-F12 -166° | 0.000 |
| 2 | H15-N1-C2-C3 -136°; C7-C8-O10-C11 85°; C8-O10-C11-F12 74° | 0.040 |